# Calculated proton affinities of N#Cc1cncc(O)c1 (gas phase, 298.15 K, ±0.02 eV)

ion formed: atom; proton affinity (eV)
- N#Cc1c[nH+]cc(O)c1: N; 9.094
- [NH+]#Cc1cncc(O)c1: N; 8.212
- N#Cc1cncc([OH2+])c1: O; 6.946